# Computed conformers (isolated molecules, atoms numbered as in the SMILES, hydrogens last, ±0.4 kJ/mol)

## CC[Si@@](c1cccc(C(=O)O)c1)([C@H](/C=N/O)OC)[C@H](OC)C(F)F

conformer: shape | relative energy (kJ/mol)
1: C1-C2-Si3-C4 -54°; C2-Si3-C4-C5 131°; C7-C8-C9-O10 -1°; C8-C9-O11-H33 180°; C2-Si3-C13-C14 54° | 0.0
2: C1-C2-Si3-C4 52°; C2-Si3-C4-C5 129°; C7-C8-C9-O10 -1°; C8-C9-O11-H33 180°; C2-Si3-C13-C14 -63° | 0.6
3: C1-C2-Si3-C4 -45°; C2-Si3-C4-C5 -46°; C7-C8-C9-O10 180°; C8-C9-O11-H33 -180°; C2-Si3-C13-C14 -57° | 1.5
4: C1-C2-Si3-C4 -176°; C2-Si3-C4-C5 47°; C7-C8-C9-O10 0°; C8-C9-O11-H33 -180°; C2-Si3-C13-C14 -171° | 2.3
5: C1-C2-Si3-C4 -60°; C2-Si3-C4-C5 -30°; C7-C8-C9-O10 -178°; C8-C9-O11-H33 -180°; C2-Si3-C13-C14 147° | 2.7

## CCc1[nH]c(C(=O)OC)cc1Br

1: C1-C2-C3-N4 91°; N4-C5-C6-O7 0°; C5-C6-O8-C9 -180° | 0.0
2: C1-C2-C3-N4 -27°; N4-C5-C6-O7 0°; C5-C6-O8-C9 -180° | 1.9
3: C1-C2-C3-N4 90°; N4-C5-C6-O7 180°; C5-C6-O8-C9 180° | 5.8

## CCc1[nH]c(NN)c(Oc2cc3ccc(F)cc3nn2)c1F

1: C1-C2-C3-N4 67°; N4-C5-N6-N7 24°; C5-N6-N7-H30 92°; C5-C8-O9-C10 66°; C8-O9-C10-C11 154°; hydrogen bond N6-H···N20 2.11 Å | 0.0
2: C1-C2-C3-N4 64°; N4-C5-N6-N7 66°; C5-N6-N7-H30 79°; C5-C8-O9-C10 70°; C8-O9-C10-C11 152° | 0.3
3: C1-C2-C3-N4 -70°; N4-C5-N6-N7 -39°; C5-N6-N7-H30 153°; C5-C8-O9-C10 103°; C8-O9-C10-C11 3° | 9.1

## CCc1[nH]cnc1NC(=O)[C@@H]1CC[C@]1(F)C(N)=O

1: C1-C2-C3-N4 72°; N6-C7-N8-C9 -140°; C7-N8-C9-O10 -9°; N8-C9-C11-C12 -37°; C13-C14-C16-N17 132° | 0.0
2: C1-C2-C3-N4 70°; N6-C7-N8-C9 -131°; C7-N8-C9-O10 -3°; N8-C9-C11-C12 159°; C13-C14-C16-N17 125° | 0.5
3: C1-C2-C3-N4 -34°; N6-C7-N8-C9 -123°; C7-N8-C9-O10 -13°; N8-C9-C11-C12 45°; C13-C14-C16-N17 151°; hydrogen bond N8-H···O18 2.06 Å | 3.2
4: C1-C2-C3-N4 -32°; N6-C7-N8-C9 -133°; C7-N8-C9-O10 -1°; N8-C9-C11-C12 158°; C13-C14-C16-N17 126° | 3.3

## CCc1c(B(O)O)ncc2cncc(C(=O)CN(C)C)c12

1: C1-C2-C3-C4 -85°; C3-C4-B5-O6 -1°; C4-B5-O6-H27 -180°; C4-B5-O7-H28 0°; C13-C14-C15-O16 98°; hydrogen bond O7-H···N8 2.06 Å | 0.0
2: C1-C2-C3-C4 -82°; C3-C4-B5-O6 179°; C4-B5-O6-H27 0°; C4-B5-O7-H28 -179°; C13-C14-C15-O16 112°; hydrogen bond O6-H···N8 2.06 Å | 1.7
3: C1-C2-C3-C4 108°; C3-C4-B5-O6 177°; C4-B5-O6-H27 1°; C4-B5-O7-H28 -179°; C13-C14-C15-O16 124°; hydrogen bond O6-H···N8 2.03 Å | 5.4
4: C1-C2-C3-C4 99°; C3-C4-B5-O6 176°; C4-B5-O6-H27 1°; C4-B5-O7-H28 -178°; C13-C14-C15-O16 121°; hydrogen bond O6-H···N8 2.04 Å | 8.7
5: C1-C2-C3-C4 97°; C3-C4-B5-O6 102°; C4-B5-O6-H27 175°; C4-B5-O7-H28 -176°; C13-C14-C15-O16 128° | 44.3

## CCc1c(Br)ccc(NN)c1OC(F)(F)F

1: C1-C2-C3-C4 83°; C7-C8-N9-N10 27°; C8-N9-N10-H25 96°; C8-C11-O12-C13 92°; C11-O12-C13-F14 172° | 0.0
2: C1-C2-C3-C4 83°; C7-C8-N9-N10 22°; C8-N9-N10-H25 -80°; C8-C11-O12-C13 92°; C11-O12-C13-F14 50° | 0.1
3: C1-C2-C3-C4 81°; C7-C8-N9-N10 20°; C8-N9-N10-H25 -146°; C8-C11-O12-C13 -92°; C11-O12-C13-F14 130° | 0.7
4: C1-C2-C3-C4 87°; C7-C8-N9-N10 -22°; C8-N9-N10-H25 146°; C8-C11-O12-C13 90°; C11-O12-C13-F14 -103° | 1.6
5: C1-C2-C3-C4 -80°; C7-C8-N9-N10 22°; C8-N9-N10-H25 39°; C8-C11-O12-C13 90°; C11-O12-C13-F14 -110° | 3.5